## Bond lengths and angles, calculated (gas phase, atoms numbered as in the SMILES, hydrogens last)

### C[C@@H]1N[C@@H](C=O)[C@]2([N+](=O)[O-])[C@@H](/C=N\O)C[C@H](CN)[C@H](N(C)C)[C@@H]2N1

bond,length (Å)
C1-C2,1.511
C2-N3,1.476
N3-C4,1.446
C4-C5,1.532
C5=O6,1.206
C4-C7,1.546
C7-N8,1.524
N8=O9,1.221
N8-O10,1.223
C7-C11,1.532
C11-C12,1.499
C12=N13,1.277
N13-O14,1.412
C11-C15,1.536
C15-C16,1.534
C16-C17,1.528
C17-N18,1.468
C16-C19,1.546
C19-N20,1.461
N20-C21,1.453
N20-C22,1.459
C19-C23,1.547
C23-N24,1.447
N24-C2,1.438
C23-C7,1.556

angle,value (degrees)
C1-C2-N3,108.6
C1-C2-N24,110.1
N3-C2-N24,110.9
C2-N3-C4,112.0
N3-C4-C5,113.9
N3-C4-C7,108.4
C5-C4-C7,114.6
C4-C5-O6,122.0
C4-C7-N8,105.2
C4-C7-C11,111.4
C4-C7-C23,110.3
N8-C7-C11,110.9
N8-C7-C23,110.4
C11-C7-C23,108.6

### CS[C@@H]1C[C@@H]2SC[C@@](Cl)([Si](C)(C)C)C[C@@]2(Nc2ccoc2)N1

bond,length (Å)
C1-S2,1.801
S2-C3,1.806
C3-C4,1.537
C4-C5,1.518
C5-S6,1.794
S6-C7,1.816
C7-C8,1.527
C8-Cl9,1.823
C8-Si10,1.917
Si10-C11,1.871
Si10-C12,1.863
Si10-C13,1.864
C8-C14,1.539
C14-C15,1.535
C15-N16,1.459
N16-C17,1.391
C17:C18,1.437
C18:C19,1.353
C19:O20,1.351
O20:C21,1.372
C15-N22,1.458
N22-C3,1.481
C15-C5,1.533
C21:C17,1.365

angle,value (degrees)
C1-S2-C3,103.6
S2-C3-C4,116.3
S2-C3-N22,115.4
C4-C3-N22,105.8
C3-C4-C5,100.9
C4-C5-S6,118.2
C4-C5-C15,102.8
S6-C5-C15,112.3
C5-S6-C7,93.7
S6-C7-C8,116.0
C7-C8-Cl9,107.9
C7-C8-Si10,110.4
C7-C8-C14,113.8
Cl9-C8-Si10,104.2

### CS[C@@H]1C[C@@H]2SC[C@](Cl)([Si](C)(C)C)C[C@]2(Nc2ccoc2)N1

bond,length (Å)
C1-S2,1.798
S2-C3,1.812
C3-C4,1.530
C4-C5,1.523
C5-S6,1.799
S6-C7,1.806
C7-C8,1.522
C8-Cl9,1.821
C8-Si10,1.915
Si10-C11,1.872
Si10-C12,1.862
Si10-C13,1.864
C8-C14,1.527
C14-C15,1.543
C15-N16,1.451
N16-C17,1.401
C17:C18,1.435
C18:C19,1.354
C19:O20,1.351
O20:C21,1.371
C15-N22,1.479
N22-C3,1.472
C15-C5,1.535
C21:C17,1.363

angle,value (degrees)
C1-S2-C3,100.7
S2-C3-C4,115.9
S2-C3-N22,113.8
C4-C3-N22,105.4
C3-C4-C5,100.9
C4-C5-S6,119.0
C4-C5-C15,102.5
S6-C5-C15,115.5
C5-S6-C7,99.4
S6-C7-C8,114.6
C7-C8-Cl9,108.7
C7-C8-Si10,111.0
C7-C8-C14,111.5
Cl9-C8-Si10,104.7

### CS[C@@H]1C[C@H]2SC[C@@](Cl)([Si](C)(C)C)C[C@@]2(Nc2ccoc2)N1

bond,length (Å)
C1-S2,1.799
S2-C3,1.807
C3-C4,1.546
C4-C5,1.531
C5-S6,1.797
S6-C7,1.803
C7-C8,1.523
C8-Cl9,1.824
C8-Si10,1.916
Si10-C11,1.871
Si10-C12,1.863
Si10-C13,1.862
C8-C14,1.531
C14-C15,1.544
C15-N16,1.447
N16-C17,1.401
C17:C18,1.436
C18:C19,1.354
C19:O20,1.352
O20:C21,1.370
C15-N22,1.465
N22-C3,1.457
C15-C5,1.541
C21:C17,1.361

angle,value (degrees)
C1-S2-C3,101.2
S2-C3-C4,116.0
S2-C3-N22,113.6
C4-C3-N22,104.0
C3-C4-C5,104.6
C4-C5-S6,117.7
C4-C5-C15,104.1
S6-C5-C15,114.5
C5-S6-C7,99.0
S6-C7-C8,114.7
C7-C8-Cl9,108.5
C7-C8-Si10,110.7
C7-C8-C14,111.5
Cl9-C8-Si10,104.5